## Conformers, computed (gas phase, atoms numbered as in the SMILES, hydrogens last, machine-learned potential, ±0.4 kJ/mol)

### CC(C)c1ccc2ccc(C(N)=O)cc2n1

conformer	shape	ΔE (kJ/mol)
1	C1-C2-C4-C5 119°; C9-C10-C11-N12 -163°; C10-C11-N12-H28 20°	0.0
2	C1-C2-C4-C5 63°; C9-C10-C11-N12 -162°; C10-C11-N12-H28 173°	1.3
3	C1-C2-C4-C5 119°; C9-C10-C11-N12 21°; C10-C11-N12-H28 172°	4.7
4	C1-C2-C4-C5 62°; C9-C10-C11-N12 22°; C10-C11-N12-H28 171°	6.3

### CC(C)c1ccc2ccc(C=O)nc2c1

conformer	shape	ΔE (kJ/mol)
1	C1-C2-C4-C5 62°; C9-C10-C11-O12 0°	0.0
2	C1-C2-C4-C5 118°; C9-C10-C11-O12 0°	1.9
3	C1-C2-C4-C5 -62°; C9-C10-C11-O12 180°	20.8
4	C1-C2-C4-C5 118°; C9-C10-C11-O12 180°	22.9

### CC(C)c1ccc2ccc(CN)cc2n1

conformer	shape	ΔE (kJ/mol)
1	C1-C2-C4-C5 117°; C9-C10-C11-N12 -53°; C10-C11-N12-H29 177°	0.0
2	C1-C2-C4-C5 114°; C9-C10-C11-N12 75°; C10-C11-N12-H29 56°	1.2
3	C1-C2-C4-C5 -63°; C9-C10-C11-N12 53°; C10-C11-N12-H29 65°	1.7
4	C1-C2-C4-C5 -62°; C9-C10-C11-N12 74°; C10-C11-N12-H29 56°	2.7
5	C1-C2-C4-C5 119°; C9-C10-C11-N12 108°; C10-C11-N12-H29 -177°	6.2

### CC(C)c1ccc2ccc(CN)nc2c1

conformer	shape	ΔE (kJ/mol)
1	C1-C2-C4-C5 63°; C9-C10-C11-N12 167°; C10-C11-N12-H29 -64°	0.0
2	C1-C2-C4-C5 62°; C9-C10-C11-N12 -180°; C10-C11-N12-H29 -57°	0.0
3	C1-C2-C4-C5 118°; C9-C10-C11-N12 180°; C10-C11-N12-H29 59°	1.7
4	C1-C2-C4-C5 -132°; C9-C10-C11-N12 168°; C10-C11-N12-H29 -65°	1.9
5	C1-C2-C4-C5 -62°; C9-C10-C11-N12 40°; C10-C11-N12-H29 -171°	1.9